Computed enthalpies of isomers (gas phase, 298.15 K):

C13H14N4O5S (±4 kJ/mol)

isomer	ΔH relative to the lowest isomer listed (kJ/mol)
C#C[C@@]1(C(=O)Nc2cc3c(cn2)OCC3)C[C@H](S(N)(=O)=O)NO1	210
C[C@@H](Nc1oc(O)c(O)c1OCNc1csnn1)c1ccco1	194
NS(=O)(=O)c1ncccc1[C@@H](N[C@H]1Cc2ccoc2N1)C(=O)O	0

C10H9F3O2S (±1.1 kJ/mol)

isomer	ΔH relative to the lowest isomer listed (kJ/mol)
CS(=O)(=O)c1cccc(/C=C\C(F)(F)F)c1	15
CS(=O)(=O)c1cccc(/C=C/C(F)(F)F)c1	0

C12H10N2 (±3 kJ/mol)

isomer	ΔH relative to the lowest isomer listed (kJ/mol)
C(=C\c1cccnn1)/c1ccccc1	24
c1ccc(/N=N/c2ccccc2)cc1	0